# Conformers of C#CCNc1cccc(Cl)c1, calculated (isolated molecules, atoms numbered as in the SMILES, hydrogens last, ±0.4 kJ/mol)

| conformer | shape | relative energy (kJ/mol) |
| --- | --- | --- |
| 1 | C2-C3-N4-C5 -61°; C3-N4-C5-C6 162° | 0.00 |
| 2 | C2-C3-N4-C5 -61°; C3-N4-C5-C6 -20° | 0.39 |
| 3 | C2-C3-N4-C5 -171°; C3-N4-C5-C6 164° | 1.32 |
| 4 | C2-C3-N4-C5 170°; C3-N4-C5-C6 18° | 1.87 |
| 5 | C2-C3-N4-C5 82°; C3-N4-C5-C6 -19° | 4.42 |